Calculated positions (Å) and forces (eV/Å, ±0.009), distorted molecules. Atoms in the order of the SMILES, hydrogens last

O=C1[C@H](CO)CC[C@H]1CCl

Energy above the relaxed shape: 3.86 eV

{"atoms": ["O", "C", "C", "C", "O", "C", "C", "C", "C", "Cl", "H", "H", "H", "H", "H", "H", "H", "H", "H", "H", "H"],
 "positions": [[1.26, 1.42, 0.86], [0.48, 0.52, 0.33], [-0.91, 0.15, 0.75], [-0.96, 0.13, 2.29], [-0.83, 1.35, 2.81], [-0.9, -1.31, 0.01], [-0.26, -0.93, -1.2], [1.01, -0.32, -0.99], [1.67, 0.57, -2.02], [0.44, 1.81, -2.61], [-1.56, 0.75, 0.3], [-0.18, -0.47, 2.81], [-1.99, -0.39, 2.51], [-0.03, 1.75, 2.61], [-0.57, -1.97, 0.63], [-1.97, -1.41, -0.09], [-0.87, -0.27, -2.09], [-0.09, -1.96, -1.8], [1.81, -0.89, -0.57], [2.46, 1.35, -1.55], [1.9, -0.03, -2.76]],
 "forces": [[-3.19, -3.59, -1.64], [4.71, 4.58, 0.57], [5.31, -4.37, 1.83], [-1.3, -2.64, -0.55], [-3.91, 1.4, 2.05], [-5.95, 7.05, -0.1], [-1.01, -4.48, -8.52], [0.99, 4.03, 3.56], [-1.22, 5.03, 4.88], [0.27, -0.39, -0.25], [-2.96, 2.49, -1.58], [-0.3, -0.67, -1.09], [1.69, 1.39, 0.26], [2.81, 0.93, -1.05], [2.73, -4.3, 3.27], [-0.12, -0.97, -0.44], [1.13, -1.59, 3.06], [-0.37, 1.98, 0.69], [0.28, -1.09, 0.19], [-1.4, -2.62, -1.13], [1.82, -2.18, -4.01]]}

C[S@](=O)[C@@H]1C(=O)N[C@H]1[N+](=O)[O-]

Energy above the relaxed shape: 3.88 eV

{"atoms": ["C", "S", "O", "C", "C", "O", "N", "C", "N", "O", "O", "H", "H", "H", "H", "H", "H"],
 "positions": [[0.55, -2.27, 1.33], [1.06, -0.59, 1.31], [0.5, 0.02, 2.62], [-0.22, -0.02, 0.09], [0.24, -0.56, -1.31], [0.34, -1.37, -2.06], [0.48, 0.97, -1.52], [0.11, 1.35, -0.45], [-1.2, 2.1, -0.48], [-1.36, 3.11, 0.34], [-1.96, 1.76, -1.37], [-0.37, -2.31, 1.84], [0.67, -2.73, 0.25], [1.13, -2.75, 1.97], [-1.12, -0.27, 0.3], [0.78, 1.27, -2.43], [0.65, 2.0, 0.1]],
 "forces": [[-0.7, 0.47, -4.68], [-2.45, 2.22, 2.43], [1.54, -1.08, -2.01], [7.24, -1.07, -0.85], [-1.05, 10.32, 3.62], [0.7, -6.45, -4.17], [4.95, -8.51, -13.38], [-5.26, 2.81, 10.12], [-1.95, 3.66, 1.22], [0.36, -3.34, -2.5], [-0.34, 0.47, 0.72], [-1.97, 0.06, -0.16], [-0.67, 0.8, 2.27], [3.24, -2.09, 2.49], [-5.87, -1.46, 2.14], [0.07, 1.17, 0.38], [2.17, 2.03, 2.37]]}

C=C(C)C1=C[C@H]1[N+](=O)[O-]

Energy above the relaxed shape: 6.38 eV

{"atoms": ["C", "C", "C", "C", "C", "C", "N", "O", "O", "H", "H", "H", "H", "H", "H", "H"],
 "positions": [[0.95, -1.7, 0.15], [1.0, -0.27, -0.47], [2.0, 0.21, -1.33], [-0.09, 0.57, 0.23], [-0.8, 1.72, 0.25], [-1.07, 0.64, 1.02], [-2.27, 0.1, 0.66], [-3.18, -0.61, 1.3], [-2.62, -0.12, -0.58], [1.73, -2.27, -0.25], [0.13, -2.11, 0.71], [2.4, -0.63, -1.69], [1.12, 0.61, -2.07], [2.71, 0.99, -0.93], [-0.97, 2.76, 0.07], [-0.83, 0.47, 2.37]],
 "forces": [[0.58, 6.15, -3.28], [-4.64, -5.44, 8.57], [-2.66, 4.74, -1.19], [8.58, 1.73, -9.42], [3.86, 1.04, -1.73], [-5.27, -1.25, 13.11], [-10.59, -9.06, -3.46], [3.43, 2.84, 2.8], [3.52, 3.19, 0.4], [0.64, -1.22, -0.07], [-0.24, 0.15, 0.21], [2.34, -2.68, -1.98], [2.96, -0.02, 0.47], [-1.07, -0.89, -0.7], [-0.06, 0.22, -0.1], [-1.37, 0.51, -3.64]]}